Calculated forces (nN, ±0.014) and positions (pm), distorted molecules. Atoms in the order of the SMILES, hydrogens last

C#CCNC(=S)NC(N)=O

Energy above the relaxed shape: 583 zJ

atom Fx Fy Fz x y z
C1 11.347 1.395 -2.208 -353.0 -143.1 -115.9
C2 -7.197 -1.606 2.572 -228.5 -126.3 -141.7
C3 -3.769 10.539 -0.741 -79.5 -137.6 -153.1
N4 -18.648 -4.506 -1.980 -13.9 -33.3 -60.0
C5 10.724 4.247 4.729 104.1 -37.6 -41.0
S6 5.198 -3.868 -4.348 217.7 -94.6 -132.7
N7 12.374 2.879 3.210 145.8 42.1 64.5
C8 -4.310 -3.519 -6.359 85.1 125.5 156.3
N9 -4.806 2.419 7.226 167.8 206.3 225.5
O10 1.031 2.198 3.474 -39.0 122.3 145.4
H11 -2.778 0.125 0.103 -454.0 -127.1 -125.1
H12 2.849 -5.134 0.879 -57.5 -234.8 -142.7
H13 0.447 -1.886 -0.351 -57.4 -88.7 -248.8
H14 0.390 -0.177 -0.907 -72.4 8.2 14.9
H15 -7.498 -1.594 -0.040 265.6 57.9 58.6
H16 -0.112 0.405 0.679 257.0 162.4 244.1
H17 4.753 -1.913 -5.934 103.6 240.0 323.1

Cc1ccc(/C=C/[N+](=O)[O-])cc1

Energy above the relaxed shape: 61 zJ

atom Fx Fy Fz x y z
C1 1.154 0.148 1.081 171.2 -33.5 328.7
C2 -0.902 1.467 -2.194 101.3 -28.7 198.8
C3 -1.169 -1.195 -2.658 66.4 94.9 141.3
C4 2.721 -4.226 5.036 2.4 103.1 13.1
C5 -2.197 0.016 -3.277 -22.8 -16.1 -51.5
C6 1.793 -1.834 1.630 -93.6 -15.9 -183.2
C7 -1.164 -0.434 -2.488 -138.0 89.7 -246.4
N8 -1.149 2.515 -1.169 -199.8 73.5 -378.6
O9 0.091 0.343 0.125 -210.3 -37.7 -427.7
O10 1.323 -2.936 1.781 -240.7 180.2 -434.0
C11 -0.368 -0.552 -0.730 9.9 -139.7 3.4
C12 0.898 0.586 1.682 70.1 -144.4 125.5
H13 -0.990 0.380 0.105 280.7 -47.3 315.1
H14 0.306 -1.016 -0.439 153.2 59.3 386.8
H15 -0.070 0.074 0.394 137.2 -119.9 385.1
H16 0.384 1.027 0.994 87.1 186.4 190.2
H17 -0.912 3.346 -1.507 -24.5 194.0 -25.3
H18 -0.052 -0.217 0.351 -103.9 -109.3 -237.2
H19 0.002 2.467 0.748 -135.8 189.3 -217.9
H20 0.069 0.997 0.081 -12.9 -234.2 -47.6
H21 0.229 -0.958 0.455 95.4 -239.0 167.4

O=C[C@@H](/C=C/Oc1ccccc1)CO

Energy above the relaxed shape: 584 zJ

atom Fx Fy Fz x y z
O1 -0.190 0.035 0.054 -376.6 -135.9 232.7
C2 0.270 -0.074 0.085 -287.0 -133.5 151.5
C3 -0.052 0.004 0.082 -140.0 -144.1 186.4
C4 -0.574 -0.347 0.304 -70.9 -18.5 142.0
C5 1.499 2.153 -1.038 13.8 -16.2 39.4
O6 0.365 -0.748 -2.212 82.5 97.2 7.3
C7 -3.240 -0.178 22.858 138.1 114.8 -161.4
C8 8.010 5.469 -3.270 237.6 190.5 -142.2
C9 2.386 1.632 -1.247 284.8 211.1 -270.9
C10 -0.002 -0.083 -0.506 220.9 152.2 -379.8
C11 -0.491 -0.657 -3.505 108.6 73.4 -358.9
C12 -7.407 -6.483 -12.190 59.3 52.7 -230.2
C13 -0.025 -0.113 -0.091 -121.2 -172.6 335.2
O14 -0.032 0.009 0.092 -168.7 -67.1 416.1
H15 0.001 0.021 -0.042 -309.0 -120.7 44.1
H16 0.014 0.010 0.002 -100.9 -228.4 128.2
H17 0.021 -0.019 -0.041 -90.5 72.1 197.8
H18 -0.121 -0.383 0.000 38.2 -103.9 -19.5
H19 -0.968 -0.690 0.264 286.0 234.6 -56.3
H20 0.101 0.043 -0.279 372.1 272.9 -286.2
H21 -0.044 -0.009 0.073 258.3 167.9 -479.9
H22 0.082 0.052 -0.281 57.6 28.4 -442.8
H23 0.402 0.330 0.880 -30.0 -5.9 -214.7
H24 -0.010 0.015 -0.014 -15.0 -183.0 356.5
H25 -0.007 0.012 0.044 -170.8 -266.7 360.6
H26 0.009 0.000 -0.025 -264.4 -67.1 406.4

O=CC/C(=N/O)C(=O)O

Energy above the relaxed shape: 141 zJ

atom Fx Fy Fz x y z
O1 -8.976 -4.229 3.557 34.9 -178.8 158.5
C2 10.754 5.018 -3.570 127.5 -131.1 113.3
C3 -3.328 3.016 1.952 139.4 -30.4 0.2
C4 7.754 1.126 9.788 -2.5 21.8 -38.5
N5 -5.317 -2.511 -10.099 -41.1 -14.0 -145.5
O6 0.472 -0.663 -1.258 -174.8 29.5 -176.6
C7 -1.573 3.693 3.790 -63.9 100.6 70.8
O8 -0.641 -2.514 -3.855 -4.8 148.1 168.5
O9 0.609 0.281 1.302 -194.8 127.9 59.8
H10 -0.323 -0.703 0.348 231.3 -148.3 151.4
H11 -0.733 -0.928 0.113 201.2 55.5 34.5
H12 0.866 -1.355 -2.354 191.5 -72.8 -79.7
H13 0.513 0.371 1.491 -190.1 -4.6 -267.2
H14 -0.076 -0.606 -1.208 -234.0 91.7 -18.9